Computed conformers (isolated molecules, atoms numbered as in the SMILES, hydrogens last, machine-learned potential, ±0.4 kJ/mol)

CC(=O)NC/N=C/c1ccccc1:

conformer: shape, energy above the lowest (kJ/mol)
- 1: C1-C2-N4-C5 172°; C2-N4-C5-N6 -80°; N4-C5-N6-C7 109°; N6-C7-C8-C9 178°, 0.0
- 2: C1-C2-N4-C5 176°; C2-N4-C5-N6 177°; N4-C5-N6-C7 -139°; N6-C7-C8-C9 -1°, 6.5
- 3: C1-C2-N4-C5 179°; C2-N4-C5-N6 172°; N4-C5-N6-C7 -131°; N6-C7-C8-C9 -174°, 6.6
- 4: C1-C2-N4-C5 -177°; C2-N4-C5-N6 -177°; N4-C5-N6-C7 136°; N6-C7-C8-C9 -2°, 7.6
- 5: C1-C2-N4-C5 179°; C2-N4-C5-N6 -179°; N4-C5-N6-C7 -179°; N6-C7-C8-C9 180°, 9.0

CC(=O)NC/N=C\c1ccccc1:

- 1: C1-C2-N4-C5 174°; C2-N4-C5-N6 -91°; N4-C5-N6-C7 136°; N6-C7-C8-C9 130°, 0.0
- 2: C1-C2-N4-C5 175°; C2-N4-C5-N6 -171°; N4-C5-N6-C7 -164°; N6-C7-C8-C9 159°, 0.5